Reaction enthalpies from bond strengths (calculated, gas phase, 298.15 K, bond dissociation enthalpies in kJ/mol, machine-learned potential, ±2 kJ/mol)

C=CCSC=CC(F)(F)F + N (ammonia) → NC(F)(F)F + C=CCSC=C
Broken: C-C in C=CCSC=CC(F)(F)F 459.7, N-H in N (ammonia) 448.6
Formed: C-N in NC(F)(F)F 436.3, C-H in C=CCSC=C 464.5
ΔH = 908.3 - 900.8 = 7.5 kJ/mol